Isomers of C5H8O5S (computed, isolated molecules, 298.15 K, from a machine-learned potential, ±2 kJ/mol)

| isomer | enthalpy above the lowest of these (kJ/mol) |
| --- | --- |
| CSCOC(=O)OCC(=O)O | 0 |
| CSCOC(=O)[C@H](O)C(=O)O | 12 |
| CC(=O)OCOC(=O)[C@H](O)S | 18 |
| CS(=O)(=O)CC(=O)CC(=O)O | 31 |
| COC(=O)COC(=O)[C@H](O)S | 43 |
| CS(=O)(=O)[C@H]1C[C@H](O)C(=O)O1 | 71 |
| CS(=O)(=O)CC(=O)OCC=O | 104 |
| COC(=O)CC(=O)S(C)(=O)=O | 106 |
| CS(=O)(=O)CC(=O)[C@H](O)C=O | 130 |
| CS(=O)(=O)/C=C/OCC(=O)O | 132 |
| C[S@](=O)COC(=O)OCC=O | 160 |
| CS(=O)(=O)C(=O)C(=O)CCO | 176 |